## Enthalpies of isomers of C7H12N2O (calculated, gas phase, 298.15 K, ±1.9 kJ/mol)

isomer	enthalpy above the lowest of these (kJ/mol)
C=C[C@@H](N)N/C=C\[C@@H]1CO1	173
COC/C=C/N(C)CC#N	110
C=C[C@@H](N/C=C\N)C(C)=O	62
C=C/C=C/N(C)CC(N)=O	0